Computed positions (Å), relaxed positions (Å), forces (eV/Å, ±0.009) and work on the way back, half of force times distance (eV), distorted molecules. Atoms in the order of the SMILES, hydrogens last

C=C[C@H](N/C=C/c1ccc(N)cc1)S(C)(=O)=O:

33
positions, relaxed positions, forces, work
C -0.029 -2.087 -3.192 -0.013 -2.120 -3.204 -0.398 0.225 -1.352 0.001
C -0.145 -3.042 -2.224 -0.072 -2.993 -2.201 0.288 3.973 -0.595 0.101
C -0.990 -2.856 -1.004 -1.059 -2.917 -1.074 -3.178 -4.401 -1.770 0.306
N -1.692 -1.672 -0.897 -1.696 -1.644 -0.887 0.919 2.811 0.162 0.038
C -0.851 -0.603 -0.563 -0.915 -0.526 -0.573 -3.832 3.833 3.069 0.255
C -1.288 0.462 0.322 -1.264 0.415 0.316 3.251 -4.235 -3.741 0.150
C -0.459 1.564 0.629 -0.503 1.640 0.570 0.016 -0.265 -1.280 0.027
C -0.561 2.252 1.789 -0.672 2.321 1.779 -1.724 0.901 3.028 0.112
C 0.082 3.448 2.070 0.054 3.464 2.079 -0.096 -1.041 -0.542 -0.009
C 0.994 3.921 1.055 0.979 3.974 1.167 -2.530 0.612 5.736 0.356
N 1.751 4.969 1.456 1.759 5.089 1.485 1.419 6.822 0.254 0.419
C 1.122 3.239 -0.062 1.147 3.310 -0.051 1.208 0.294 -2.785 0.010
C 0.363 2.089 -0.285 0.413 2.172 -0.344 3.084 1.355 -4.391 0.263
S -0.352 -3.543 0.516 -0.355 -3.602 0.465 3.569 -5.075 -4.207 0.252
C 0.982 -2.528 0.891 1.044 -2.604 0.871 -0.675 0.652 4.431 -0.090
O -1.288 -3.397 1.503 -1.356 -3.407 1.478 -3.775 0.887 3.595 0.079
O 0.066 -4.958 0.176 0.115 -4.923 0.157 -0.479 3.755 0.670 0.048
H 0.729 -2.257 -4.058 0.693 -2.259 -4.009 -1.501 0.349 1.696 0.068
H -0.739 -1.167 -3.302 -0.678 -1.269 -3.252 1.426 -1.893 0.382 0.150
H 0.626 -3.725 -2.197 0.577 -3.860 -2.182 1.061 -1.939 0.159 0.106
H -1.849 -3.643 -1.245 -1.839 -3.667 -1.243 1.563 0.883 0.945 -0.002
H -2.500 -1.617 -0.315 -2.502 -1.728 -0.284 -0.511 -0.804 0.243 0.049
H 0.004 -0.516 -1.137 0.004 -0.447 -1.139 1.753 0.175 -0.798 0.007
H -2.100 0.341 0.917 -2.158 0.264 0.913 -2.545 -0.664 1.465 0.096
H -1.328 1.821 2.463 -1.381 1.941 2.504 0.675 0.618 0.086 0.021
H -0.119 3.929 3.049 -0.093 3.964 3.027 0.458 -0.100 -0.964 0.015
H 1.331 5.741 2.236 1.335 5.711 2.154 1.109 -3.321 -2.864 0.169
H 2.108 5.630 0.643 2.096 5.596 0.683 -0.878 -2.015 2.069 0.081
H 1.802 3.809 -0.761 1.850 3.700 -0.777 -0.815 -1.555 0.036 0.065
H 0.540 1.772 -1.357 0.541 1.706 -1.312 -0.831 -0.435 1.438 0.046
H 1.569 -3.133 1.748 1.508 -3.105 1.719 -1.617 1.810 -1.314 0.094
H 1.650 -2.576 0.131 1.729 -2.586 0.027 1.899 0.457 -2.638 0.210
H 0.493 -1.440 1.114 0.712 -1.608 1.142 1.689 -2.671 -0.221 0.406

Sum of the work: 3.898 eV. Energy above the relaxed shape: 4.055 eV

COC(C[SiH3])(OC)[N+](=O)[O-]:

21
positions, relaxed positions, forces, work
C 1.435 0.096 -2.107 1.435 0.096 -2.107 0.026 0.004 0.012 0.000
O 0.469 -0.592 -1.309 0.469 -0.592 -1.309 -0.007 -0.018 -0.008 0.000
C -0.132 0.148 -0.334 -0.132 0.148 -0.334 0.060 0.067 0.027 0.000
C -1.128 -0.722 0.389 -1.128 -0.722 0.389 0.060 0.030 0.082 0.000
Si -0.337 -2.221 1.212 -0.337 -2.221 1.212 1.896 0.778 1.607 0.000
O 0.814 0.770 0.428 0.814 0.770 0.428 -0.018 -0.029 -0.057 0.000
C 0.380 1.410 1.623 0.380 1.410 1.623 -0.011 0.022 0.036 0.000
N -0.956 1.292 -1.097 -0.956 1.292 -1.097 -0.017 0.019 -0.024 0.000
O -0.606 2.451 -0.957 -0.606 2.451 -0.957 -0.011 -0.030 -0.004 0.000
O -1.871 0.908 -1.805 -1.871 0.908 -1.805 0.017 0.001 0.027 0.000
H 0.974 0.926 -2.642 0.974 0.926 -2.642 -0.010 0.002 -0.004 0.000
H 1.795 -0.638 -2.819 1.795 -0.638 -2.819 -0.003 0.000 0.003 0.000
H 2.254 0.462 -1.494 2.254 0.462 -1.494 -0.013 -0.008 -0.003 0.000
H -1.670 -0.136 1.132 -1.670 -0.136 1.132 0.009 -0.006 -0.003 0.000
H -1.858 -1.064 -0.343 -1.858 -1.064 -0.343 0.003 -0.043 -0.006 0.000
H 0.960 -1.705 2.303 0.744 -1.791 2.121 -2.120 -0.853 -1.774 0.427
H 0.197 -3.161 0.215 0.197 -3.161 0.215 0.061 0.036 0.053 0.000
H -1.388 -2.888 2.003 -1.388 -2.888 2.003 0.072 0.027 0.045 0.000
H 1.222 2.006 1.958 1.222 2.006 1.958 0.000 -0.004 0.002 0.000
H 0.131 0.674 2.387 0.131 0.674 2.387 0.013 -0.006 -0.005 0.000
H -0.466 2.067 1.436 -0.466 2.067 1.436 -0.007 0.013 -0.007 0.000

Sum of the work: 0.427 eV. Energy above the relaxed shape: 0.531 eV

C=CC/C=C\OCc1ccccc1:

27
positions, relaxed positions, forces, work
C 0.480 -0.748 2.871 0.381 -0.760 2.878 -2.426 7.407 5.545 0.095
C 0.495 -1.885 2.462 0.423 -2.042 2.522 -2.344 -14.189 -1.601 1.150
C 1.059 -2.585 1.207 1.088 -2.588 1.287 6.795 2.827 6.702 0.362
C 1.987 -1.606 0.627 1.911 -1.588 0.541 -5.718 -0.217 -8.845 0.596
C 1.699 -1.012 -0.663 1.577 -1.069 -0.638 -4.887 -7.374 7.368 0.600
O 0.601 -1.411 -1.382 0.456 -1.459 -1.313 -0.812 0.444 0.204 0.055
C -0.018 -0.373 -2.216 -0.030 -0.479 -2.217 2.560 -8.863 -5.720 0.457
C -0.586 0.670 -1.673 -0.597 0.731 -1.519 -2.809 8.996 9.139 0.994
C -1.013 0.771 -0.165 -1.151 0.620 -0.245 4.447 -14.371 -6.958 1.056
C -1.576 1.725 0.314 -1.691 1.735 0.383 -7.951 10.157 9.802 0.846
C -1.762 3.007 -0.239 -1.691 2.970 -0.258 3.415 -1.482 -3.467 0.182
C -1.024 2.992 -1.479 -1.139 3.086 -1.529 -5.213 9.584 2.002 0.700
C -0.518 2.005 -2.119 -0.589 1.971 -2.152 1.429 -6.512 -2.069 0.094
H 0.697 -0.042 2.161 0.846 0.008 2.276 1.132 2.405 -0.962 0.089
H -0.077 -0.480 3.860 -0.128 -0.452 3.781 1.269 -0.263 -2.032 0.044
H -0.099 -2.868 3.034 -0.067 -2.779 3.152 1.653 3.036 -0.740 0.118
H 1.680 -3.471 1.641 1.717 -3.432 1.582 -0.948 1.345 -0.645 0.028
H 0.375 -2.986 0.692 0.323 -2.999 0.626 -5.089 -2.457 -4.408 0.294
H 2.743 -1.169 1.028 2.837 -1.243 0.982 4.804 1.966 3.117 0.081
H 2.287 -0.425 -1.074 2.191 -0.328 -1.142 5.340 5.796 -3.769 0.153
H 0.809 -0.159 -2.957 0.767 -0.175 -2.903 -1.191 0.216 0.284 0.031
H -0.931 -0.992 -2.830 -0.801 -0.984 -2.797 2.581 1.181 1.353 0.195
H -1.156 -0.316 0.382 -1.139 -0.336 0.259 0.895 2.853 -1.312 0.060
H -2.091 1.646 1.453 -2.111 1.639 1.375 1.524 -0.156 -2.914 0.099
H -2.127 3.964 0.082 -2.110 3.837 0.233 -0.416 -0.385 0.666 0.071
H -1.189 4.063 -2.076 -1.126 4.045 -2.029 1.023 -2.748 1.378 0.089
H -0.157 2.076 -3.078 -0.148 2.068 -3.137 0.941 0.803 -2.118 0.064

Sum of the work: 8.604 eV. Energy above the relaxed shape: 8.480 eV